Proton affinities of NC1CN(Br)CCO1, calculated (gas phase, 298.15 K, machine-learned potential, ±1.9 kJ/mol)

ion formed,atom,proton affinity (kJ/mol)
NC1C[NH+](Br)CCO1,N,895.4
[NH3+]C1CN(Br)CCO1,N,880.1